# Computed conformers (gas phase, atoms numbered as in the SMILES, hydrogens last, from a machine-learned potential, ±0.4 kJ/mol)

## COc1ccc(C2=C[C@H]2C(N)=O)cc1

conformer: shape, relative energy (kJ/mol)
1: C1-O2-C3-C4 179°; C5-C6-C7-C8 1°; C8-C9-C10-N11 23°; C9-C10-N11-H22 172°, 0.00
2: C1-O2-C3-C4 1°; C5-C6-C7-C8 2°; C8-C9-C10-N11 25°; C9-C10-N11-H22 11°, 1.23
3: C1-O2-C3-C4 1°; C5-C6-C7-C8 -176°; C8-C9-C10-N11 -155°; C9-C10-N11-H22 173°, 4.79

## N#C/C(CCCO)=N/O

1: C2-C3-C4-C5 -79°; C3-C4-C5-C6 -63°; C4-C5-C6-O7 -60°; C5-C6-O7-H16 79°; C3-N8-O9-H17 178°; hydrogen bond O7-H···O9 2.12 Å, 0.00
2: C2-C3-C4-C5 -95°; C3-C4-C5-C6 61°; C4-C5-C6-O7 58°; C5-C6-O7-H16 -159°; C3-N8-O9-H17 178°, 5.15
3: C2-C3-C4-C5 -93°; C3-C4-C5-C6 -178°; C4-C5-C6-O7 -60°; C5-C6-O7-H16 -178°; C3-N8-O9-H17 179°, 7.16
4: C2-C3-C4-C5 -91°; C3-C4-C5-C6 176°; C4-C5-C6-O7 60°; C5-C6-O7-H16 -179°; C3-N8-O9-H17 179°, 7.49
5: C2-C3-C4-C5 90°; C3-C4-C5-C6 -177°; C4-C5-C6-O7 59°; C5-C6-O7-H16 69°; C3-N8-O9-H17 -178°, 7.62

17
N#C/C(CCCO)=N/O conformer 1, 0.00 kJ/mol
N -3.43 -1.08 -0.23
C -2.48 -0.57 0.18
C -1.28 0.11 0.59
C -0.53 0.89 -0.44
C 0.31 -0.02 -1.35
C 1.40 -0.77 -0.60
O 2.31 0.11 0.04
N -0.96 -0.09 1.82
O 0.23 0.56 2.15
H 0.11 1.62 0.06
H -1.26 1.44 -1.04
H -0.34 -0.74 -1.85
H 0.77 0.61 -2.11
H 0.96 -1.46 0.13
H 1.98 -1.36 -1.30
H 1.90 0.41 0.85
H 0.32 0.35 3.08

17
N#C/C(CCCO)=N/O conformer 2, 5.15 kJ/mol
N 0.81 2.99 -0.43
C 0.03 2.14 -0.40
C -0.87 1.02 -0.29
C -0.70 0.04 0.83
C 0.13 -1.18 0.39
C 1.53 -0.81 -0.05
O 2.16 -0.14 1.03
N -1.75 0.97 -1.23
O -2.56 -0.15 -1.08
H -1.68 -0.28 1.15
H -0.19 0.54 1.65
H 0.19 -1.86 1.24
H -0.38 -1.70 -0.42
H 2.07 -1.71 -0.33
H 1.49 -0.16 -0.93
H 2.89 0.37 0.68
H -3.17 -0.06 -1.81

17
N#C/C(CCCO)=N/O conformer 3, 7.16 kJ/mol
N -1.88 -2.04 2.55
C -1.06 -1.29 2.22
C -0.09 -0.35 1.72
C -0.37 0.35 0.42
C 0.25 -0.40 -0.76
C 0.02 0.33 -2.06
O -1.39 0.42 -2.26
N 0.96 -0.23 2.44
O 1.85 0.67 1.88
H 0.04 1.36 0.48
H -1.45 0.43 0.28
H -0.17 -1.40 -0.82
H 1.33 -0.50 -0.60
H 0.49 -0.22 -2.88
H 0.46 1.33 -2.02
H -1.55 0.85 -3.10
H 2.56 0.68 2.52

17
N#C/C(CCCO)=N/O conformer 4, 7.49 kJ/mol
N -3.20 -0.67 -1.98
C -2.06 -0.53 -1.86
C -0.65 -0.38 -1.59
C -0.15 -0.64 -0.21
C -0.14 0.65 0.63
C 0.28 0.38 2.05
O 1.59 -0.16 2.02
N 0.04 0.02 -2.60
O 1.37 0.17 -2.26
H 0.86 -1.04 -0.26
H -0.80 -1.38 0.26
H -1.14 1.09 0.64
H 0.54 1.37 0.17
H 0.26 1.31 2.62
H -0.42 -0.32 2.52
H 1.87 -0.34 2.92
H 1.77 0.45 -3.09

## C[C@](N)(c1ccc(C#N)c(S)c1NN)[C@H]1CCCCCNC1

1: C1-C2-N3-H26 179°; C1-C2-C4-C5 -51°; C7-C10-S11-H30 -2°; C10-C12-N13-N14 92°; C12-N13-N14-H32 -38°; hydrogen bond N14-H···N3 2.19 Å, 0.00
2: C1-C2-N3-H26 -177°; C1-C2-C4-C5 -5°; C7-C10-S11-H30 1°; C10-C12-N13-N14 -74°; C12-N13-N14-H32 -68°; hydrogen bond N14-H···N21 2.17 Å, 0.59
3: C1-C2-N3-H26 -177°; C1-C2-C4-C5 -109°; C7-C10-S11-H30 -160°; C10-C12-N13-N14 75°; C12-N13-N14-H32 -84°; hydrogen bond N13-H···N3 1.99 Å, 2.21
4: C1-C2-N3-H26 -54°; C1-C2-C4-C5 -29°; C7-C10-S11-H30 4°; C10-C12-N13-N14 -61°; C12-N13-N14-H32 -20°; hydrogen bond N13-H···N3 1.92 Å, 2.23
5: C1-C2-N3-H26 -56°; C1-C2-C4-C5 -2°; C7-C10-S11-H30 -2°; C10-C12-N13-N14 90°; C12-N13-N14-H32 -40°; hydrogen bond N14-H···N3 2.14 Å, 3.45

## O=C(O)[C@H]1CC[C@H]2CC[C@H]21

1: O1-C2-O3-H11 0°; O1-C2-C4-C5 -16°, 0.00
2: O1-C2-O3-H11 -1°; O1-C2-C4-C5 -132°, 4.64
3: O1-C2-O3-H11 -1°; O1-C2-C4-C5 -10°, 9.10
4: O1-C2-O3-H11 0°; O1-C2-C4-C5 163°, 15.89
5: O1-C2-O3-H11 -178°; O1-C2-C4-C5 -1°, 19.68

## O=C(O)[C@H]1CC[C@@H]2CC[C@H]21

1: O1-C2-O3-H11 0°; O1-C2-C4-C5 -22°, 0.00
2: O1-C2-O3-H11 1°; O1-C2-C4-C5 -96°, 4.46
3: O1-C2-O3-H11 -176°; O1-C2-C4-C5 0°, 17.20
4: O1-C2-O3-H11 -180°; O1-C2-C4-C5 -107°, 24.06

## O=C(O)[C@H]1CC[C@@H]2CC[C@@H]21

1: O1-C2-O3-H11 -1°; O1-C2-C4-C5 -23°, 0.00
2: O1-C2-O3-H11 1°; O1-C2-C4-C5 -98°, 0.00
3: O1-C2-O3-H11 -1°; O1-C2-C4-C5 -25°, 0.04
4: O1-C2-O3-H11 1°; O1-C2-C4-C5 -76°, 0.87